# Enthalpies of isomers, calculated (isolated molecules, 298.15 K, from a machine-learned potential, ±0.01 eV)

## C9H14O3S

isomer	relative enthalpy (eV)
CC(=O)C/C=C(\C1CC1)S(C)(=O)=O	0.066
CC(=O)C/C=C(/C1CC1)S(C)(=O)=O	0.000

## C19H22O2S

isomer	relative enthalpy (eV)
CS[C@H]1CCCC[C@@H]1C(=O)OCc1cccc2ccccc12	0.028
CS[C@H]1CCCC[C@H]1C(=O)OCc1cccc2ccccc12	0.000

## C5H4BrNO2

isomer	relative enthalpy (eV)
N#C[C@H](O)/C=C\C(=O)Br	0.061
N#C[C@H](O)/C=C/C(=O)Br	0.000